# Reaction enthalpies from bond strengths (computed, gas phase, 298.15 K, bond dissociation enthalpies in kJ/mol, ±2 kJ/mol)

C#CCC(=O)OCS(C)(=O)=O + [H][H] -> CS(C)(=O)=O + C#CCC(=O)O
Broken: C-O in C#CCC(=O)OCS(C)(=O)=O 366, H-H in [H][H] 435
Formed: C-H in CS(C)(=O)=O 438, O-H in C#CCC(=O)O 459
ΔH = 801 - 897 = -96 kJ/mol

C=CC(=C)C#N + ClCl -> C=CCl + C=C(Cl)C#N
Broken: C-C in C=CC(=C)C#N 465, Cl-Cl in ClCl 242
Formed: C-Cl in C=CCl 396, C-Cl in C=C(Cl)C#N 359
ΔH = 707 - 755 = -48 kJ/mol

FCCCCBr + CCl -> CC(Br)CCCF + Cl
Broken: C-H in FCCCCBr 413, C-Cl in CCl 350
Formed: C-C in CC(Br)CCCF 375, H-Cl in Cl 431
ΔH = 763 - 806 = -43 kJ/mol

CC#CC(Cc1ccc(F)cc1)OC(C)=O + C -> Cc1ccc(F)cc1 + CC#CC(C)OC(C)=O
Broken: C-C in CC#CC(Cc1ccc(F)cc1)OC(C)=O 443, C-H in C 438
Formed: C-C in Cc1ccc(F)cc1 434, C-H in CC#CC(C)OC(C)=O 432
ΔH = 881 - 866 = 15 kJ/mol